Enthalpies of isomers, computed (gas phase, 298.15 K)

C13H18ClN (±0.7 kcal/mol):

isomer                                relative enthalpy (kcal/mol)
NC[C@H]1CC[C@H](c2ccc(Cl)cc2)CC1      6.5
CN(C)[C@@H]1CC[C@@H](c2ccc(Cl)cc2)C1  22.0
Nc1ccc([C@H]2CC[C@H](CCl)CC2)cc1      0.0

C17H11N3O (±0.3 kcal/mol):

isomer                                relative enthalpy (kcal/mol)
CC(=O)c1cccc2c1ncc1cc(/C=C/C#N)ncc12  0.0
CC(=O)c1cccc2c1ncc1cc(/C=C\C#N)ncc12  1.4

C4H7NS (±0.3 kcal/mol):

isomer          relative enthalpy (kcal/mol)
C=CCC(N)=S      7.0
C[C@@H](C#N)CS  0.0
CSCCC#N         3.4
CCCN=C=S        2.4
C#CC[C@@H](N)S  35.9
NCC#CCS         40.5
CS/C=C/C=N      16.9

C5H8O4 (±0.19 kcal/mol):

isomer           relative enthalpy (kcal/mol)
COO/C=C\CC(=O)O  0.3
COO/C=C/CC(=O)O  0.0